**Reaction enthalpies from bond strengths (computed, isolated molecules, 298.15 K, bond dissociation enthalpies in kcal/mol, machine-learned potential, ±0.5 kcal/mol)**

CC(=O)C#[N+][O-] + N -> CN + O=CC#[N+][O-]
Broken: C-C in CC(=O)C#[N+][O-] 82.6, N-H in N 107.2
Formed: C-N in CN 84.2, C-H in O=CC#[N+][O-] 86.1
ΔH = 189.8 - 170.3 = 19.5 kcal/mol

COC#[N+][O-] + Cl -> [O-][N+]#CCl + CO
Broken: C-O in COC#[N+][O-] 76.3, Cl-H in Cl 103.0
Formed: C-Cl in [O-][N+]#CCl 74.7, O-H in CO 104.7
ΔH = 179.3 - 179.4 = -0.1 kcal/mol

COC(=O)C#[N+][O-] + C -> COC + O=CC#[N+][O-]
Broken: O-C in COC(=O)C#[N+][O-] 94.6, C-H in C 104.7
Formed: O-C in COC 83.5, C-H in O=CC#[N+][O-] 86.1
ΔH = 199.3 - 169.6 = 29.7 kcal/mol

COCC#[N+][O-] + ClCl -> COC(Cl)C#[N+][O-] + Cl
Broken: C-H in COCC#[N+][O-] 82.8, Cl-Cl in ClCl 57.8
Formed: C-Cl in COC(Cl)C#[N+][O-] 66.1, H-Cl in Cl 103.0
ΔH = 140.6 - 169.1 = -28.5 kcal/mol

CP(C)C#[N+][O-] + CCl -> CP(C)C + [O-][N+]#CCl
Broken: P-C in CP(C)C#[N+][O-] 85.9, C-Cl in CCl 83.6
Formed: P-C in CP(C)C 74.2, C-Cl in [O-][N+]#CCl 74.7
ΔH = 169.5 - 148.9 = 20.6 kcal/mol

N#CCC#[N+][O-] + OO -> O + N#CC(O)C#[N+][O-]
Broken: H-C in N#CCC#[N+][O-] 81.2, O-O in OO 50.1
Formed: H-O in O 118.6, C-O in N#CC(O)C#[N+][O-] 70.3
ΔH = 131.3 - 188.9 = -57.6 kcal/mol

NC#[N+][O-] + N -> NN + C#[N+][O-]
Broken: N-C in NC#[N+][O-] 87.0, N-H in N 107.2
Formed: N-N in NN 65.4, C-H in C#[N+][O-] 104.7
ΔH = 194.2 - 170.1 = 24.1 kcal/mol

O=C(O)CC#[N+][O-] + F -> O=C(O)CF + C#[N+][O-]
Broken: C-C in O=C(O)CC#[N+][O-] 88.0, F-H in F 136.3
Formed: C-F in O=C(O)CF 104.0, C-H in C#[N+][O-] 104.7
ΔH = 224.3 - 208.7 = 15.6 kcal/mol